Geometry and vibrations, calculated (isolated molecules, Å, at the energy minimum):

COC(=O)[C@H]1C=CCC[C@@H]1[SiH3], C8H14O2Si:

Vibrational wavenumbers, cm⁻¹: 38, 62, 100, 118, 140, 152, 162, 205, 252, 305, 326, 345, 400, 434, 526, 612, 640, 657, 704, 724, 782, 816, 882, 909, 936, 940, 960, 966, 976, 991, 1000, 1048, 1059, 1095, 1116, 1175, 1184, 1187, 1214, 1226, 1244, 1282, 1292, 1323, 1374, 1376, 1389, 1421, 1478, 1483, 1496, 1496, 1508, 1701, 1794, 2230, 2248, 2254, 3007, 3020, 3023, 3042, 3065, 3066, 3075, 3148, 3158, 3179, 3181
Zero-point energy: 128.3 kcal/mol
Entropy at 298.15 K (vibrations below 60 cm^-1 counted as 60): 458.6 J/(mol K)
Rotational constants (GHz): 1.270, 0.743, 0.523

25
COC(=O)[C@H]1C=CCC[C@@H]1[SiH3]
C 3.8526 -0.0853 -0.0809
O 2.5367 -0.2980 -0.6047
C 1.5466 0.1453 0.1869
O 1.7366 0.7016 1.2374
C 0.1908 -0.1866 -0.4066
C -0.0627 -1.6598 -0.1799
C -1.2038 -2.1411 0.3142
C -2.3875 -1.2818 0.6446
C -2.2832 0.0776 -0.0350
C -0.9028 0.7005 0.1968
Si -0.8289 2.4507 -0.4772
H 4.5308 -0.4809 -0.8276
H 4.0278 0.9752 0.0773
H 3.9701 -0.6101 0.8636
H 0.2813 -0.0249 -1.4871
H 0.7463 -2.3327 -0.4357
H -1.2929 -3.2085 0.4746
H -2.4558 -1.1517 1.7287
H -3.3034 -1.7910 0.3392
H -3.0659 0.7421 0.3361
H -2.4515 -0.0432 -1.1090
H -0.7203 0.7513 1.2745
H 0.5514 2.9748 -0.4617
H -1.7064 3.3401 0.3104
H -1.3060 2.4365 -1.8787

COC(=O)[C@H]1C=CCC[C@H]1c1ccc(C#N)cc1, C15H15NO2:

Vibrational wavenumbers, cm⁻¹: 26, 39, 53, 62, 107, 113, 141, 158, 164, 207, 223, 235, 267, 295, 334, 374, 408, 419, 453, 486, 502, 548, 561, 578, 650, 655, 706, 745, 759, 779, 792, 832, 854, 861, 878, 900, 943, 972, 981, 987, 991, 998, 1040, 1054, 1067, 1084, 1111, 1133, 1178, 1184, 1199, 1202, 1212, 1223, 1227, 1243, 1261, 1304, 1314, 1327, 1340, 1352, 1380, 1388, 1408, 1426, 1448, 1477, 1483, 1496, 1499, 1505, 1547, 1610, 1659, 1706, 1785, 2280, 3017, 3023, 3050, 3064, 3067, 3070, 3105, 3147, 3157, 3176, 3178, 3183, 3197, 3208, 3212
Zero-point energy: 168.7 kcal/mol
Entropy at 298.15 K (vibrations below 60 cm^-1 counted as 60): 539.2 J/(mol K)
Rotational constants (GHz): 0.790, 0.273, 0.233

33
COC(=O)[C@H]1C=CCC[C@H]1c1ccc(C#N)cc1
C -1.2312 2.7194 -1.6394
O -0.5445 2.2917 -0.4564
C -1.1678 1.3196 0.2249
O -2.2375 0.8646 -0.0949
C -0.3360 0.8510 1.4043
C -1.1355 0.8828 2.6773
C -1.5497 -0.2129 3.3136
C -1.3098 -1.6064 2.8147
C -0.8618 -1.6184 1.3584
C 0.2228 -0.5684 1.1327
C 0.8847 -0.6362 -0.2214
C 2.2254 -0.2682 -0.3498
C 2.8558 -0.2674 -1.5840
C 2.1395 -0.6418 -2.7223
C 2.7826 -0.6437 -4.0043
N 3.3043 -0.6407 -5.0384
C 0.8005 -1.0168 -2.6111
C 0.1822 -1.0122 -1.3681
H -0.6200 3.5081 -2.0616
H -2.2222 3.0873 -1.3887
H -1.3228 1.8893 -2.3357
H 0.5055 1.5404 1.4865
H -1.3640 1.8600 3.0842
H -2.0916 -0.1024 4.2448
H -2.2228 -2.1929 2.9290
H -0.5583 -2.0905 3.4465
H -1.7189 -1.3995 0.7215
H -0.4819 -2.6037 1.0846
H 1.0015 -0.7242 1.8859
H 2.7829 0.0210 0.5319
H 3.8940 0.0170 -1.6738
H 0.2526 -1.3102 -3.4949
H -0.8580 -1.2957 -1.2960

COC(=O)[C@H]1C=CCC[C@@H]1c1ccc(C#N)cc1, C15H15NO2:

Vibrational wavenumbers, cm⁻¹: 26, 35, 54, 63, 100, 110, 140, 153, 159, 191, 228, 251, 263, 281, 339, 368, 407, 419, 462, 495, 505, 540, 553, 572, 654, 655, 702, 718, 747, 768, 792, 840, 850, 856, 888, 915, 938, 974, 983, 990, 990, 1009, 1040, 1054, 1061, 1102, 1118, 1130, 1183, 1186, 1200, 1209, 1217, 1222, 1228, 1243, 1258, 1284, 1304, 1328, 1333, 1355, 1377, 1389, 1401, 1421, 1449, 1479, 1484, 1497, 1498, 1508, 1547, 1610, 1659, 1702, 1791, 2279, 3022, 3030, 3032, 3057, 3067, 3071, 3090, 3150, 3160, 3181, 3183, 3183, 3194, 3208, 3210
Zero-point energy: 168.6 kcal/mol
Entropy at 298.15 K (vibrations below 60 cm^-1 counted as 60): 542.1 J/(mol K)
Rotational constants (GHz): 0.653, 0.264, 0.209

33
COC(=O)[C@H]1C=CCC[C@@H]1c1ccc(C#N)cc1
C -2.0793 -0.5341 3.5157
O -2.1153 -0.2894 2.1037
C -1.0482 0.3677 1.6271
O -0.1207 0.7168 2.3118
C -1.1948 0.6355 0.1421
C -2.1156 1.8190 -0.0399
C -1.8572 2.8231 -0.8780
C -0.6545 2.8612 -1.7732
C -0.0030 1.4893 -1.8859
C 0.1762 0.8665 -0.5013
C 0.9809 -0.4089 -0.5315
C 0.6478 -1.4492 -1.4032
C 1.3820 -2.6251 -1.4260
C 2.4691 -2.7775 -0.5634
C 3.2335 -3.9908 -0.5826
N 3.8507 -4.9710 -0.5995
C 2.8096 -1.7509 0.3176
C 2.0660 -0.5791 0.3283
H -2.0218 0.4052 4.0590
H -3.0010 -1.0560 3.7440
H -1.2175 -1.1458 3.7677
H -1.6693 -0.2506 -0.2911
H -3.0165 1.8286 0.5605
H -2.5518 3.6523 -0.9302
H -0.9472 3.2209 -2.7609
H 0.0660 3.5883 -1.3865
H -0.6333 0.8425 -2.5014
H 0.9648 1.5632 -2.3827
H 0.7075 1.5826 0.1297
H -0.1928 -1.3434 -2.0758
H 1.1219 -3.4242 -2.1048
H 3.6477 -1.8767 0.9874
H 2.3160 0.2101 1.0235

COC(=O)[C@H]1CCC=C[C@H]1C(C)(C)C, C12H20O2:

Vibrational wavenumbers, cm⁻¹: 49, 70, 87, 121, 156, 167, 190, 210, 234, 248, 257, 266, 279, 293, 339, 352, 368, 376, 410, 454, 488, 538, 586, 647, 695, 769, 782, 826, 839, 881, 917, 942, 949, 950, 961, 971, 985, 1031, 1036, 1041, 1049, 1072, 1104, 1116, 1186, 1192, 1206, 1214, 1218, 1232, 1250, 1261, 1291, 1314, 1328, 1347, 1371, 1389, 1403, 1406, 1427, 1431, 1441, 1477, 1479, 1485, 1489, 1494, 1497, 1499, 1508, 1513, 1519, 1528, 1703, 1791, 2969, 3024, 3030, 3032, 3038, 3040, 3060, 3070, 3086, 3092, 3093, 3101, 3107, 3116, 3123, 3129, 3140, 3157, 3177, 3183
Zero-point energy: 189.8 kcal/mol
Entropy at 298.15 K (vibrations below 60 cm^-1 counted as 60): 499.9 J/(mol K)
Rotational constants (GHz): 0.791, 0.714, 0.473

34
COC(=O)[C@H]1CCC=C[C@H]1C(C)(C)C
C 3.1540 -0.9722 1.5656
O 2.4278 -0.1397 0.6562
C 1.4507 -0.7817 -0.0209
O 1.2359 -1.9588 0.1196
C 0.7328 0.1541 -0.9645
C 0.7692 -0.4171 -2.3903
C -0.0205 -1.7139 -2.5437
C -1.3090 -1.6789 -1.7847
C -1.6206 -0.7281 -0.9026
C -0.7357 0.4511 -0.5846
C -0.9801 1.0424 0.8289
C -0.0295 2.2154 1.0730
C -2.4108 1.5879 0.8823
C -0.8145 0.0122 1.9471
H 2.4828 -1.3943 2.3101
H 3.6401 -1.7837 1.0305
H 3.8873 -0.3254 2.0332
H 1.2857 1.0916 -0.9558
H 1.8034 -0.5650 -2.7050
H 0.3429 0.3453 -3.0459
H 0.5673 -2.5630 -2.1907
H -0.2203 -1.8900 -3.6028
H -2.0056 -2.4919 -1.9497
H -2.5746 -0.7886 -0.3954
H -1.0202 1.2619 -1.2694
H 1.0074 1.8913 1.1440
H -0.1076 2.9523 0.2706
H -0.2892 2.7134 2.0083
H -2.5797 2.0896 1.8357
H -2.5817 2.3128 0.0845
H -3.1576 0.8006 0.7902
H 0.2197 -0.3063 2.0652
H -1.4205 -0.8754 1.7667
H -1.1293 0.4522 2.8946